Calculated tautomers (isolated molecules, 298.15 K, ±1.7 kJ/mol)

tautomer A: tautomer B; ΔH (A to B) (kJ/mol); ΔG (A to B) (kJ/mol)
O=C(C=CCO)C(F)F: OCC=CC(O)=C(F)F; 58.4; 64.1